Conformers, computed (gas phase, atoms numbered as in the SMILES, hydrogens last, from a machine-learned potential, ±0.1 kcal/mol)

**C1CN[C@@H]2[C@@H](C1)C[C@@H]1CCOC[C@@H]12**

| conformer | shape | ΔE (kcal/mol) |
| --- | --- | --- |
| 1 | differs in other angles | 0.00 |
| 2 | differs in other angles | 0.99 |
| 3 | differs in other angles | 6.06 |
| 4 | differs in other angles | 7.65 |
| 5 | differs in other angles | 7.77 |

**C1CN[C@@H]2[C@@H](C1)C[C@H]1CCOC[C@@H]12**

| conformer | shape | ΔE (kcal/mol) |
| --- | --- | --- |
| 1 | C13 on C4 equatorial; C7 on C5 equatorial; C7 on C8 equatorial; C4 on C13 equatorial | 0.00 |
| 2 | differs in other angles | 4.01 |
| 3 | differs in other angles | 5.89 |

**C1CN[C@@H]2[C@@H](C1)CC[C@H]1NC[C@H]21**

| conformer | shape | ΔE (kcal/mol) |
| --- | --- | --- |
| 1 | differs in other angles | 0.00 |
| 2 | differs in other angles | 1.26 |
| 3 | differs in other angles | 2.94 |
| 4 | differs in other angles | 4.06 |
| 5 | differs in other angles | 4.51 |